## Bond strengths (computed, gas phase, 298.15 K, some bonds left out, from a machine-learned potential, ±0.02 eV)

### O=C(O)C1CSCO1

bond	radicals formed	bond dissociation enthalpy (eV)
C-H	O=C(O)[C]1CSCO1 + hydrogen atom ([H])	3.708
C-C	O=[C]O + [CH]1CSCO1	3.718
C-H	O=C(O)C1CS[CH]O1 + hydrogen atom ([H])	3.971
C-H	O=C(O)C1[CH]SCO1 + hydrogen atom ([H])	3.979
C-O	O=[C]C1CSCO1 + hydroxyl radical ([OH])	4.718
O-H	[O]C(=O)C1CSCO1 + hydrogen atom ([H])	4.793

### O=C(O)C1NC1OCC(F)(F)F

bond	radicals formed	bond dissociation enthalpy (eV)
C-O	O=C(O)C1[CH]N1 + [O]CC(F)(F)F	4.117
C-C	[CH2]OC1NC1C(=O)O + F[C](F)F	4.140
C-H	O=C(O)C1NC1O[CH]C(F)(F)F + hydrogen atom ([H])	4.234
C-C	O=[C]O + FC(F)(F)COC1[CH]N1	4.316
N-H	O=C(O)C1[N]C1OCC(F)(F)F + hydrogen atom ([H])	4.392
C-H	O=C(O)C1N[C]1OCC(F)(F)F + hydrogen atom ([H])	4.523
C-H	O=C(O)[C]1NC1OCC(F)(F)F + hydrogen atom ([H])	4.549
C-O	O=[C]C1NC1OCC(F)(F)F + hydroxyl radical ([OH])	4.784
O-H	[O]C(=O)C1NC1OCC(F)(F)F + hydrogen atom ([H])	4.820
C-F	O=C(O)C1NC1OC[C](F)F + fluorine atom ([F])	5.473

### O=C(O)C1NCCCO1

bond	radicals formed	bond dissociation enthalpy (eV)
C-C	O=[C]O + [CH]1NCCCO1	3.673
C-H	O=C(O)C1N[CH]CCO1 + hydrogen atom ([H])	4.095
C-H	O=C(O)C1NCC[CH]O1 + hydrogen atom ([H])	4.205
N-H	O=C(O)C1[N]CCCO1 + hydrogen atom ([H])	4.312
C-H	O=C(O)C1NC[CH]CO1 + hydrogen atom ([H])	4.405
C-O	O=[C]C1NCCCO1 + hydroxyl radical ([OH])	4.749
O-H	[O]C(=O)C1NCCCO1 + hydrogen atom ([H])	4.769